# Bond strengths (calculated, gas phase, 298.15 K, some bonds left out, ±0.02 eV)

## COc1cc(C=O)on1

bond	radicals formed	bond dissociation enthalpy (eV)
C-O	[CH3] + [O]c1cc(C=O)on1	3.187
C-H	COc1cc([C]=O)on1 + [H]	4.006
C-H	[CH2]Oc1cc(C=O)on1 + [H]	4.335
C-C	COc1c[c]on1 + [CH]=O	4.416
C-O	C[O] + O=Cc1c[c]no1	4.726
C-H	COc1[c]c(C=O)on1 + [H]	5.349

## C=CC1CC1S(C)=O

bond	radicals formed	bond dissociation enthalpy (eV)
C-S	C=CC1CC1[S]=O + [CH3]	2.340
C-S	C=CC1[CH]C1 + C[S]=O	2.736
C-H	C=C[C]1CC1S(C)=O + [H]	4.160
C-H	[CH2]S(=O)C1CC1C=C + [H]	4.436
C-H	C=CC1C[C]1S(C)=O + [H]	4.573
C-H	C=[C]C1CC1S(C)=O + [H]	4.625
C-H	C=CC1[CH]C1S(C)=O + [H]	4.724
C-C	[CH]=C + CS(=O)C1[CH]C1	4.776
C-H	[CH]=CC1CC1S(C)=O + [H]	4.814

## Cc1nc[nH]c1O

bond	radicals formed	bond dissociation enthalpy (eV)
O-H	Cc1nc[nH]c1[O] + [H]	2.911
N-H	CC1=C(O)[N]C=N1 + [H]	3.417
C-H	[CH2]c1nc[nH]c1O + [H]	3.884
C-C	[CH3] + Oc1[c]nc[nH]1	4.761
C-O	Cc1[c][nH]cn1 + [OH]	4.968
C-H	Cc1n[c][nH]c1O + [H]	5.039

## Cc1ccc(CN)o1

bond	radicals formed	bond dissociation enthalpy (eV)
C-N	[CH2]c1ccc(C)o1 + [NH2]	3.023
C-H	Cc1ccc([CH]N)o1 + [H]	3.436
C-H	[CH2]c1ccc(CN)o1 + [H]	3.746
N-H	Cc1ccc(C[NH])o1 + [H]	4.381
C-C	Cc1cc[c]o1 + [CH2]N	4.535
C-C	[CH3] + NCc1cc[c]o1	4.888
C-H	Cc1[c]cc(CN)o1 + [H]	5.187
C-H	Cc1c[c]c(CN)o1 + [H]	5.188

## CC(=O)c1ccc(O)o1

bond	radicals formed	bond dissociation enthalpy (eV)
O-H	CC(=O)c1ccc([O])o1 + [H]	2.924
C-C	[CH3] + O=[C]c1ccc(O)o1	3.697
C-H	[CH2]C(=O)c1ccc(O)o1 + [H]	4.179
C-O	CC(=O)c1cc[c]o1 + [OH]	5.147
C-H	CC(=O)c1[c]cc(O)o1 + [H]	5.186
C-H	CC(=O)c1c[c]c(O)o1 + [H]	5.274

## Cc1cc(C(=O)O)no1

bond	radicals formed	bond dissociation enthalpy (eV)
C-H	[CH2]c1cc(C(=O)O)no1 + [H]	3.936
C-C	Cc1c[c]no1 + O=[C]O	4.652
C-O	Cc1cc([C]=O)no1 + [OH]	4.767
O-H	Cc1cc(C([O])=O)no1 + [H]	4.839
C-C	[CH3] + O=C(O)c1c[c]on1	4.960
C-H	Cc1[c]c(C(=O)O)no1 + [H]	5.346